Computed reaction thermochemistry (gas phase, 298.15 K, machine-learned potential, ±4 kJ/mol)

reaction                                                                                                            type                                                                reaction enthalpy (kJ/mol)
Cc1c[nH]c(S(C)=O)n1 + O (water) ⇌ CSc1nc(C)c[nH]1 + OO (hydrogen peroxide)                                          reverse of the oxidation of the sulfur atom with hydrogen peroxide  211.2
Cc1c[nH]c(SCCl)n1 + Cl (hydrogen chloride) ⇌ CSc1nc(C)c[nH]1 + ClCl (chlorine)                                      reverse of the chlorination of a saturated carbon                   110.9
CC(=O)NCc1ccccc1 + CN(C)C (trimethylamine) ⇌ CN(C)CC(=O)NCc1ccccc1 + C (methane)                                    reverse of the exchange of groups with methane                      -25.4
CN(C)CC(=O)NCc1cccc([N+](=O)[O-])c1 + O (water) ⇌ CN(C)CC(=O)NCc1ccccc1 + O[N+](=O)[O-] (nitric acid)               reverse of the nitration of the aromatic ring with nitric acid      129.2
CSC1(S(=O)(=O)c2nccnc2S(C)=O)CCC(N)S1 + O (water) ⇌ CSc1nccnc1S(=O)(=O)C1(SC)CCC(N)S1 + OO (hydrogen peroxide)      reverse of the oxidation of the sulfur atom with hydrogen peroxide  177.8
CSC1(S(=O)(=O)c2nccnc2SCCl)CCC(N)S1 + Cl (hydrogen chloride) ⇌ CSc1nccnc1S(=O)(=O)C1(SC)CCC(N)S1 + ClCl (chlorine)  reverse of the chlorination of a saturated carbon                   95.4